Reaction enthalpies from bond strengths, calculated (gas phase, 298.15 K, bond dissociation enthalpies in kJ/mol, machine-learned potential, ±2 kJ/mol):

Cc1ccc(C=O)cc1 + ClCl (chlorine) → O=Cc1ccc(CCl)cc1 + Cl (hydrogen chloride)
Broken: C-H in Cc1ccc(C=O)cc1 371, Cl-Cl in ClCl (chlorine) 242
Formed: C-Cl in O=Cc1ccc(CCl)cc1 293, H-Cl in Cl (hydrogen chloride) 431
ΔH = 613 - 724 = -111 kJ/mol

COc1nc(C(F)(F)F)cs1 + CCl (chloromethane) → COC (dimethyl ether) + FC(F)(F)c1csc(Cl)n1
Broken: O-C in COc1nc(C(F)(F)F)cs1 444, C-Cl in CCl (chloromethane) 350
Formed: O-C in COC (dimethyl ether) 349, C-Cl in FC(F)(F)c1csc(Cl)n1 391
ΔH = 794 - 740 = 54 kJ/mol

C#CCCC(=O)C(O)c1ccccc1 + CCl (chloromethane) → C (methane) + C#CCCC(=O)C(O)c1ccccc1Cl
Broken: H-C in C#CCCC(=O)C(O)c1ccccc1 471, C-Cl in CCl (chloromethane) 350
Formed: H-C in C (methane) 438, C-Cl in C#CCCC(=O)C(O)c1ccccc1Cl 405
ΔH = 821 - 843 = -22 kJ/mol

COC(=O)C1CCCC(N)N1 + Br (hydrogen bromide) → NBr + COC(=O)C1CCCCN1
Broken: N-C in COC(=O)C1CCCC(N)N1 348, Br-H in Br (hydrogen bromide) 365
Formed: N-Br in NBr 218, C-H in COC(=O)C1CCCCN1 385
ΔH = 713 - 603 = 110 kJ/mol

COC(=O)C(O)C(=O)OCCO + O (water) → OO (hydrogen peroxide) + CCOC(=O)C(O)C(=O)OC
Broken: O-C in COC(=O)C(O)C(=O)OCCO 409, O-H in O (water) 496
Formed: O-O in OO (hydrogen peroxide) 210, C-H in CCOC(=O)C(O)C(=O)OC 431
ΔH = 905 - 641 = 264 kJ/mol